Calculated bond lengths and angles of CP(C)[C@H]1OCC[C@@H]1NC(=O)N[C@H]1CO[C@H]2CCC[C@H]2C1 (gas phase, atoms numbered as in the SMILES, hydrogens last)

| bond | length (Å) |
| --- | --- |
| C1-P2 | 1.835 |
| P2-C3 | 1.837 |
| P2-C4 | 1.860 |
| C4-O5 | 1.435 |
| O5-C6 | 1.430 |
| C6-C7 | 1.525 |
| C7-C8 | 1.523 |
| C8-N9 | 1.454 |
| N9-C10 | 1.374 |
| C10=O11 | 1.222 |
| C10-N12 | 1.371 |
| N12-C13 | 1.453 |
| C13-C14 | 1.520 |
| C14-O15 | 1.413 |
| O15-C16 | 1.430 |
| C16-C17 | 1.533 |
| C17-C18 | 1.543 |
| C18-C19 | 1.529 |
| C19-C20 | 1.531 |
| C20-C21 | 1.528 |
| C8-C4 | 1.530 |
| C21-C13 | 1.536 |
| C20-C16 | 1.533 |

| angle | value (degrees) |
| --- | --- |
| C1-P2-C3 | 99.5 |
| C1-P2-C4 | 97.6 |
| C3-P2-C4 | 97.6 |
| P2-C4-O5 | 110.3 |
| P2-C4-C8 | 112.4 |
| O5-C4-C8 | 105.5 |
| C4-O5-C6 | 110.0 |
| O5-C6-C7 | 106.3 |
| C6-C7-C8 | 102.3 |
| C7-C8-N9 | 109.9 |
| C7-C8-C4 | 101.1 |
| N9-C8-C4 | 112.0 |
| C8-N9-C10 | 117.9 |
| N9-C10-O11 | 121.8 |